Computed bonds broken and formed (isolated molecules, 298.15 K, bond dissociation enthalpies in kJ/mol, ±2 kJ/mol)

N#CC1CCCC([N+](=O)[O-])C1 + Br (hydrogen bromide) -> O=[N+]([O-])C1CCCC(Br)C1 + C#N (hydrogen cyanide): ΔH 36 kJ/mol
  broken: C-C in N#CC1CCCC([N+](=O)[O-])C1 496, Br-H in Br (hydrogen bromide) 365
  formed: C-Br in O=[N+]([O-])C1CCCC(Br)C1 297, C-H in C#N (hydrogen cyanide) 528

NC(=O)C1CCCC(C(F)(F)F)C1 + Cl (hydrogen chloride) -> FC(F)(F)C1CCCC(Cl)C1 + NC=O (formamide): ΔH 40 kJ/mol
  broken: C-C in NC(=O)C1CCCC(C(F)(F)F)C1 360, Cl-H in Cl (hydrogen chloride) 431
  formed: C-Cl in FC(F)(F)C1CCCC(Cl)C1 358, C-H in NC=O (formamide) 393

NC(=O)C1CCCC(C=O)C1 + ClCl (chlorine) -> NC(=O)Cl + O=CC1CCCC(Cl)C1: ΔH -108 kJ/mol
  broken: C-C in NC(=O)C1CCCC(C=O)C1 363, Cl-Cl in ClCl (chlorine) 242
  formed: C-Cl in NC(=O)Cl 353, C-Cl in O=CC1CCCC(Cl)C1 360